# Fish of single atoms of Br and K, K7Br7, calculated

Start (Å):
K (5.31, 1.32, 0.02); K (2.85, 2.51, 0.05); Br (0.44, 3.77, 0.06); K (-1.75, 2.33, 0.08); Br (-3.86, 0.63, 0.01); Br (-5.92, -1.25, -0.01); Br (-7.90, -2.79, 0.08); Br (-7.97, -0.06, 0.09); K (-7.92, 2.85, -0.01); K (-5.88, 1.31, -0.06); Br (-1.75, -2.49, -0.01); K (0.45, -3.76, -0.05); K (2.91, -2.50, -0.04); Br (5.42, -1.28, 0.16)

Relaxed: K7Br7
Energy released: 2313 kJ/mol, ±2%

Relaxed positions (Å):
K (0.72, 2.12, -1.26); K (-2.42, 3.44, 1.36); Br (-2.04, 3.52, -1.68); K (-3.40, 0.71, -1.78); Br (-0.71, -0.98, -0.81); Br (-3.48, -3.42, 1.82); Br (-5.03, -1.95, -2.15); Br (-4.47, 1.04, 1.28); K (-5.90, -1.74, 0.81); K (-2.56, -3.51, -1.16); Br (0.10, 1.68, 2.07); K (-2.00, -0.69, 2.15); K (2.06, -0.57, 0.90); Br (3.54, 0.95, -1.18)

# Ladder of single atoms of Cl and Na, Na8Cl8

Start (Å):
Na -0.02 2.47 0.03
Cl 0.03 4.91 -0.02
Na 0.05 7.42 0.11
Cl 0.12 9.88 -0.08
Na -0.03 12.35 -0.03
Cl -0.04 14.86 -0.08
Na 5.22 -0.12 0.04
Cl 5.06 2.51 -0.04
Na 5.20 4.93 0.06
Cl 5.24 7.37 -0.03
Na 5.27 9.90 -0.06
Cl 5.32 12.34 -0.16
Na 5.11 14.83 0.01
Cl 2.56 2.96 0.04
Na 2.58 7.79 -0.00
Cl 2.72 12.54 0.06

Relaxed: Na8Cl8
Energy released: 227 kcal/mol, ±2%

Relaxed positions (Å):
Na (1.94, 4.86, 0.67); Cl (-0.27, 6.15, 0.93); Na (-2.14, 7.58, -0.02); Cl (-0.93, 9.69, -0.62); Na (0.48, 11.89, -0.17); Cl (1.88, 13.86, -0.87); Na (5.69, 1.83, -0.67); Cl (7.26, 3.70, -1.07); Na (5.19, 5.16, -0.81); Cl (3.55, 6.95, 0.26); Na (4.67, 9.33, 0.86); Cl (6.08, 11.25, 0.09); Na (3.94, 12.65, 0.01); Cl (3.47, 3.08, -0.36); Na (1.19, 8.38, 0.42); Cl (2.38, 10.57, 1.21)

# Spider of single atoms of Br and K, K19Br19

Start (Å):
K (1.85, 2.42, -0.13); Br (-0.72, 2.80, -0.11); K (-2.53, 1.26, -0.02); Br (-2.67, -1.29, 0.05); K (-0.60, -2.75, -0.01); Br (1.91, -2.47, 0.03); K (5.42, 2.19, 1.31); Br (7.80, 3.24, 2.50); K (9.55, 4.16, 0.32); Br (11.37, 4.74, -1.98); K (2.23, 5.49, 1.49); Br (3.10, 7.86, 2.42); K (3.87, 9.66, 0.14); Br (4.57, 11.36, -2.04); K (-2.39, 5.40, 1.41); Br (-3.37, 7.71, 2.44); K (-4.02, 9.55, 0.19); Br (-4.78, 11.27, -2.04); K (-5.43, 2.16, 1.36); Br (-7.89, 3.20, 2.37); K (-9.63, 3.91, 0.18); Br (-11.44, 4.64, -2.02); K (-5.47, -2.30, 1.40); Br (-7.87, -3.16, 2.43); K (-9.54, -3.95, 0.10); Br (-11.42, -4.81, -2.04); K (-2.18, -5.44, 1.52); Br (-3.18, -7.85, 2.41); K (-3.93, -9.54, 0.12); Br (-4.66, -11.43, -2.01); K (2.20, -5.43, 1.42); Br (3.29, -7.80, 2.36); K (4.10, -9.57, 0.17); Br (4.77, -11.41, -1.93); K (5.43, -2.25, 1.42); Br (7.91, -3.13, 2.50); K (9.65, -3.92, 0.22); Br (11.47, -4.66, -2.04)

Relaxed: K19Br19
Energy released: 729 kcal/mol, ±2%

# Spiral of single atoms of Cl, Na and O, Na8Cl8O13

Start (Å):
Na -0.71 1.44 0.03
Cl -2.47 -0.13 0.11
Cl -1.84 -2.29 -0.01
Na 0.37 -3.53 0.04
O 2.63 -3.19 0.09
O 4.16 -1.32 0.01
O 4.65 0.93 0.02
O 3.92 3.12 -0.06
Na 2.36 4.88 -0.04
Cl 0.01 5.69 -0.09
Cl -2.22 5.62 -0.10
Cl -4.48 4.49 -0.04
O -5.97 2.70 -0.01
Na -6.77 0.55 -0.01
Cl -6.93 -1.97 0.05
Na -6.12 -4.16 0.06
Cl -4.70 -6.03 0.03
Na -2.62 -7.34 -0.04
Na -0.37 -8.16 -0.01
Cl 2.03 -8.03 0.01
O 4.20 -7.42 -0.09
O 6.26 -5.91 0.05
O 7.87 -4.25 0.03
Na 8.88 -2.07 0.04
O 9.23 0.44 0.00
O 9.12 2.78 -0.00
O 8.26 5.02 0.03
O 6.91 6.95 -0.13
O 5.25 8.79 -0.07

Relaxed: Na8Cl8O5 and 4 O2 (oxygen)
Energy released: 914 kcal/mol, ±2%

Relaxed positions (Å):
Na -0.32 1.23 -0.49
Cl -0.98 -1.28 -0.54
Cl -0.26 -4.91 -1.04
Na 1.22 -2.59 -0.84
O 4.06 -1.53 -1.85
O 4.99 -2.27 -2.11
O 7.58 -0.95 -0.96
O 6.93 0.06 -1.11
Na 4.58 1.05 0.20
Cl 2.22 0.73 -0.52
Cl -2.00 3.11 -0.56
Cl -4.30 4.41 -0.41
O -5.78 5.04 -0.31
Na -6.35 2.73 -0.32
Cl -7.49 0.53 -0.25
Na -6.30 -1.70 -0.26
Cl -4.91 -3.76 -0.26
Na -2.40 -3.43 -0.49
Na 1.69 -6.10 -0.08
Cl 3.22 -4.08 0.32
O 5.84 -4.50 -0.25
O 4.26 -6.54 2.75
O 5.15 -5.73 2.81
Na 5.21 -2.79 1.42
O 5.39 -0.55 1.45
O 6.69 -0.54 1.97
O 7.13 -1.75 2.19
O 2.85 11.27 -0.08
O 2.99 12.40 -0.48

Heated to 2200 K, 1.5 ps at each temperature: Na8Cl7O2, 5 O2 (oxygen) and ClO

# Table of single atoms of Be and O, Be10O12

Start (Å):
Be (-3.47, -2.32, 0.06); Be (-1.89, -2.35, -0.00); O (-0.23, -2.25, -0.03); Be (1.45, -2.33, -0.09); O (3.22, -2.37, 0.08); Be (3.47, -0.93, -0.05); Be (3.44, 0.70, 0.03); O (3.48, 2.21, 0.02); O (1.85, 2.25, 0.01); Be (0.07, 2.32, 0.06); O (-1.47, 2.39, 0.07); Be (-3.27, 2.34, -0.02); O (-3.54, 1.05, 0.01); Be (-3.57, -0.74, 0.01); O (-3.51, -2.21, -1.75); O (-3.57, -2.38, -3.52); O (-3.58, 2.37, -1.81); O (-3.63, 2.41, -3.53); O (3.53, -2.38, -1.82); O (3.48, -2.46, -3.49); Be (3.55, 2.39, -1.77); Be (3.48, 2.33, -3.52)

Relaxed: Be6O6, Be3O2, 2 O2 (oxygen) and Be
Energy released: 36.0 eV, ±2%

Relaxed positions (Å):
Be (-2.28, -3.01, -0.57); Be (-0.60, -3.75, 0.34); O (0.65, -3.98, 0.93); Be (1.87, -3.33, 1.26); O (3.02, -2.52, 1.53); Be (3.47, -1.20, 1.37); Be (3.64, 0.79, 0.92); O (3.40, 2.10, 0.47); O (1.22, 3.41, -0.79); Be (-0.09, 3.13, -1.28); O (-1.37, 2.71, -1.73); Be (-2.27, 1.62, -1.83); O (-3.06, 0.44, -1.83); Be (-3.23, -0.94, -1.53); O (-3.55, -2.08, -0.47); O (-2.94, -2.46, -1.89); O (-3.14, 2.53, -4.39); O (-2.63, 3.53, -4.85); O (1.25, -1.11, -1.37); O (0.29, -0.41, -1.63); Be (2.36, 2.84, -0.17); Be (3.27, 1.71, -3.50)

Heated to 2200 K, 1.5 ps at each temperature: Be9O8, 2 O2 (oxygen) and Be

# Wheel of single atoms of C, Cl and Mg, C10Cl6Mg10

Start (Å):
Mg 6.45 -0.01 -0.03
Mg 4.83 4.13 0.07
Mg 3.21 5.68 0.07
C 1.10 6.10 -0.02
C -1.06 6.14 0.04
Cl -3.28 5.53 -0.03
C -4.80 3.91 -0.17
Mg -5.88 2.24 -0.01
Cl -6.41 0.09 0.08
C -5.85 -2.23 0.06
Mg -4.79 -4.13 0.04
C -3.18 -5.66 0.01
C -1.12 -6.18 -0.16
Mg 1.08 -6.21 0.02
C 3.23 -5.57 0.02
Cl 4.84 -4.00 -0.11
Cl 6.00 -2.14 0.00
Cl -4.28 -0.04 -0.07
C -2.20 0.01 0.03
C 0.10 0.12 0.05
Mg 2.19 0.04 0.01
Mg 4.42 0.01 -0.09
Mg -0.10 -4.35 0.05
Cl 0.02 -2.06 -0.01
Mg 0.03 2.10 0.12
C -0.18 4.41 -0.02

Relaxed: C10Cl6Mg10
Energy released: 1049 kcal/mol, ±2%

Heated to 2200 K, 1.5 ps at each temperature: C10Cl6Mg9 and Mg